## Electron affinities of radicals (computed, gas phase, 298.15 K, machine-learned potential, ±0.5 kcal/mol)

radical: anion | electron affinity (kcal/mol)
- CO[C](O)C(=O)OCS: CO[C-](O)C(=O)OCS | 30.9
- CO[C](O)C(=O)OCO: CO[C-](O)C(=O)OCO | 32.4
- COCOC(=O)[C](O)F: COCOC(=O)[C-](O)F | 34.7
- COC(O)C(=O)OC[S]: COC(O)C(=O)OC[S-] | 62.8
- COC([O])C(=O)OCS: COC([O-])C(=O)OCS | 68.0
- COC([O])C(=O)OCO: COC([O-])C(=O)OCO | 69.8
- COCOC(=O)C([O])F: COCOC(=O)C([O-])F | 75.6